# Computed conformers (gas phase, atoms numbered as in the SMILES, hydrogens last, from a machine-learned potential, ±0.4 kJ/mol)

## CN(C)[C@@]12C[C@@H]1[C@@H](P(C)C)CCS2

conformer: shape | energy above the lowest (kJ/mol)
- 1: C1-N2-C4-C5 83°; C6-C7-P8-C9 -65° | 0.00
- 2: C1-N2-C4-C5 83°; C6-C7-P8-C9 -45° | 2.95
- 3: C1-N2-C4-C5 -150°; C6-C7-P8-C9 -166° | 3.15

## CN(C)[C@@]12C[C@@H]1N[C@H](OCc1ccnc3ccccc13)CCO2

- 1: C1-N2-C4-C5 81°; N7-C8-O9-C10 67°; C8-O9-C10-C11 -170°; O9-C10-C11-C12 115° | 0.00
- 2: C1-N2-C4-C5 81°; N7-C8-O9-C10 144°; C8-O9-C10-C11 -78°; O9-C10-C11-C12 -5° | 9.07
- 3: C1-N2-C4-C5 68°; N7-C8-O9-C10 65°; C8-O9-C10-C11 61°; O9-C10-C11-C12 -121° | 11.12
- 4: C1-N2-C4-C5 -66°; N7-C8-O9-C10 160°; C8-O9-C10-C11 -54°; O9-C10-C11-C12 127° | 12.12
- 5: C1-N2-C4-C5 -152°; N7-C8-O9-C10 66°; C8-O9-C10-C11 178°; O9-C10-C11-C12 115° | 14.57

## CN(C)[C@@]12C[C@H]1N[C@@H](OCc1ccnc3ccccc13)CCO2

- 1: C1-N2-C4-C5 87°; N7-C8-O9-C10 -66°; C8-O9-C10-C11 -63°; O9-C10-C11-C12 124° | 0.00
- 2: C1-N2-C4-C5 -27°; N7-C8-O9-C10 55°; C8-O9-C10-C11 -105°; O9-C10-C11-C12 128° | 7.37
- 3: C1-N2-C4-C5 78°; N7-C8-O9-C10 -76°; C8-O9-C10-C11 162°; O9-C10-C11-C12 102° | 13.23

## CN(C)[C@@]12C[C@@]3(B(O)OCO)CCC[C@H]3C[C@@H]1CCN2

- 1: C1-N2-C4-C5 -53°; C5-C6-B7-O8 49°; C6-B7-O8-H29 166°; C6-B7-O9-C10 166°; B7-O9-C10-O11 63°; N2 on C4 equatorial; N20 on C4 axial; B7 on C6 axial; C12 on C6 equatorial; C14 on C15 axial; C18 on C17 equatorial; hydrogen bond O8-H···O11 2.03 Å | 0.00
- 2: C1-N2-C4-C5 57°; C5-C6-B7-O8 53°; C6-B7-O8-H29 -4°; C6-B7-O9-C10 180°; B7-O9-C10-O11 -165°; N2 on C4 equatorial; N20 on C4 axial; B7 on C6 axial; C12 on C6 equatorial; C14 on C15 axial; C18 on C17 equatorial | 11.61